Reaction enthalpies from bond strengths, calculated (gas phase, 298.15 K, bond dissociation enthalpies in kJ/mol, from a machine-learned potential, ±2 kJ/mol)

N#Cc1cc(C=O)on1 + Cl → N#Cc1noc(C=O)c1Cl + [H][H]; broken C-H in N#Cc1cc(C=O)on1 519.3, Cl-H in Cl 431.1; formed C-Cl in N#Cc1noc(C=O)c1Cl 422.2, H-H in [H][H] 435.4; ΔH 950.4 - 857.6 = 92.8 kJ/mol

CC#COC(=O)CC(=O)O + F → CF + C#COC(=O)CC(=O)O; broken C-C in CC#COC(=O)CC(=O)O 514.0, F-H in F 570.3; formed C-F in CF 461.5, C-H in C#COC(=O)CC(=O)O 547.3; ΔH 1084.3 - 1008.8 = 75.5 kJ/mol

C#Cc1ncccc1Cc1ccccc1 + C → C#CC + c1ccc(Cc2cccnc2)cc1; broken C-C in C#Cc1ncccc1Cc1ccccc1 558.3, C-H in C 438.0; formed C-C in C#CC 528.0, C-H in c1ccc(Cc2cccnc2)cc1 446.7; ΔH 996.3 - 974.7 = 21.6 kJ/mol